Reaction enthalpies from bond strengths (calculated, isolated molecules, 298.15 K, bond dissociation enthalpies in kJ/mol, ±2 kJ/mol):

C=Cc1ccc(C)nn1 + water, O -> C=Cc1ccc(O)nn1 + methane, C; broken C-C in C=Cc1ccc(C)nn1 427, O-H in water, O 496; formed C-O in C=Cc1ccc(O)nn1 485, C-H in methane, C 438; ΔH 923 - 923 = 0 kJ/mol